**Calculated conformers (gas phase, atoms numbered as in the SMILES, hydrogens last, ±0.4 kJ/mol)**

Cc1cccc(C(=O)C[C@@]2(C#N)NC[C@@H]3[C@H](C[C@H]3S(C)(=O)=O)N2)c1

conformer	shape	ΔE (kJ/mol)
1	C5-C6-C7-O8 -179°; C6-C7-C9-C10 178°; C7-C9-C10-C11 -176°; C17-C18-S19-C20 57°; hydrogen bond N13-H···O8 2.18 Å	0.0
2	C5-C6-C7-O8 -179°; C6-C7-C9-C10 178°; C7-C9-C10-C11 -176°; C17-C18-S19-C20 56°; hydrogen bond N13-H···O8 2.18 Å	0.2
3	C5-C6-C7-O8 0°; C6-C7-C9-C10 178°; C7-C9-C10-C11 -176°; C17-C18-S19-C20 -71°; hydrogen bond N13-H···O8 2.18 Å	0.4
4	C5-C6-C7-O8 -8°; C6-C7-C9-C10 -161°; C7-C9-C10-C11 179°; C17-C18-S19-C20 166°; hydrogen bond N13-H···O8 2.03 Å	6.2
5	C5-C6-C7-O8 5°; C6-C7-C9-C10 169°; C7-C9-C10-C11 -60°; C17-C18-S19-C20 -72°; hydrogen bond N13-H···O8 2.09 Å	7.4

Cc1cccc(C(=O)C[C@@]2(C#N)NC[C@@H]3[C@H](S(C)(=O)=O)C[C@H]3N2)c1

conformer	shape	ΔE (kJ/mol)
1	C5-C6-C7-O8 177°; C6-C7-C9-C10 -174°; C7-C9-C10-C11 62°; C15-C16-S17-C18 -176°; C9 on C10 equatorial; C11 on C10 axial; C16 on C15 equatorial; C21 on C22 equatorial; hydrogen bond N23-H···O8 2.12 Å	0.0
2	C5-C6-C7-O8 -174°; C6-C7-C9-C10 172°; C7-C9-C10-C11 -60°; C15-C16-S17-C18 -177°; C9 on C10 equatorial; C11 on C10 axial; C16 on C15 equatorial; C21 on C22 equatorial; hydrogen bond N13-H···O8 2.10 Å	2.2
3	C5-C6-C7-O8 -4°; C6-C7-C9-C10 -175°; C7-C9-C10-C11 62°; C15-C16-S17-C18 -59°; C9 on C10 equatorial; C11 on C10 axial; C16 on C15 equatorial; C21 on C22 equatorial; hydrogen bond N23-H···O8 2.12 Å	3.2
4	C5-C6-C7-O8 7°; C6-C7-C9-C10 169°; C7-C9-C10-C11 -60°; C15-C16-S17-C18 72°; C9 on C10 equatorial; C11 on C10 axial; C16 on C15 equatorial; C21 on C22 equatorial; hydrogen bond N13-H···O8 2.08 Å	3.4
5	C5-C6-C7-O8 -173°; C6-C7-C9-C10 172°; C7-C9-C10-C11 -60°; C15-C16-S17-C18 -58°; C9 on C10 equatorial; C11 on C10 axial; C16 on C15 equatorial; C21 on C22 equatorial; hydrogen bond N13-H···O8 2.09 Å	5.7

N#COc1nc(N)c(COc2nc([N+](=O)[O-])n[nH]2)nc1Cl

conformer	shape	ΔE (kJ/mol)
1	C2-O3-C4-N5 0°; N5-C6-N7-H22 9°; C6-C8-C9-O10 108°; C8-C9-O10-C11 -81°; C9-O10-C11-N12 -3°; hydrogen bond N7-H···N12 2.03 Å	0.0
2	C2-O3-C4-N5 1°; N5-C6-N7-H22 11°; C6-C8-C9-O10 64°; C8-C9-O10-C11 -178°; C9-O10-C11-N12 7°	20.3
3	C2-O3-C4-N5 -1°; N5-C6-N7-H22 155°; C6-C8-C9-O10 52°; C8-C9-O10-C11 73°; C9-O10-C11-N12 1°	22.1

NC[C@@H](CO)CC(F)(F)F

conformer	shape	ΔE (kJ/mol)
1	H11-N1-C2-C3 -170°; N1-C2-C3-C4 58°; C2-C3-C4-O5 -70°; C3-C4-O5-H18 51°; C2-C3-C6-C7 148°; hydrogen bond O5-H···N1 1.98 Å	0.0
2	H11-N1-C2-C3 158°; N1-C2-C3-C4 -69°; C2-C3-C4-O5 -176°; C3-C4-O5-H18 -174°; C2-C3-C6-C7 60°	5.6
3	H11-N1-C2-C3 53°; N1-C2-C3-C4 53°; C2-C3-C4-O5 56°; C3-C4-O5-H18 172°; C2-C3-C6-C7 155°	8.1
4	H11-N1-C2-C3 -160°; N1-C2-C3-C4 -63°; C2-C3-C4-O5 -172°; C3-C4-O5-H18 -176°; C2-C3-C6-C7 74°	8.8
5	H11-N1-C2-C3 -83°; N1-C2-C3-C4 63°; C2-C3-C4-O5 -177°; C3-C4-O5-H18 69°; C2-C3-C6-C7 83°	10.8

CN(C)c1cccnc1S(C)(=O)=O

conformer	shape	ΔE (kJ/mol)
1	C1-N2-C4-C5 136°; N8-C9-S10-C11 27°	0.0
2	C1-N2-C4-C5 95°; N8-C9-S10-C11 -4°	2.7
3	C1-N2-C4-C5 94°; N8-C9-S10-C11 118°	11.4

CP(C)[N@@]1C[C@@H]1[S@@](C)=O

conformer	shape	ΔE (kJ/mol)
1	C1-P2-N4-C5 94°; C5-C6-S7-C8 -129°	0.0
2	C1-P2-N4-C5 101°; C5-C6-S7-C8 96°	0.9